# Bond dissociation enthalpies (calculated, isolated molecules, 298.15 K, machine-learned potential, ±2 kJ/mol)

## O=c1cc(B(O)O)[nH]c(=O)[nH]1

bond  radicals formed                                       bond dissociation enthalpy (kJ/mol)
B-O   O=c1cc([B]O)[nH]c(=O)[nH]1 + hydroxyl radical ([OH])  631.6
N-H   O=C1C=C(B(O)O)NC(=O)[N]1 + hydrogen atom ([H])        511.8
C-B   O=c1c[c][nH]c(=O)[nH]1 + O[B]O                        503.4
O-H   [O]B(O)c1cc(=O)[nH]c(=O)[nH]1 + hydrogen atom ([H])   495.5
C-H   O=c1[c]c(B(O)O)[nH]c(=O)[nH]1 + hydrogen atom ([H])   491.7
N-H   O=C1C=C(B(O)O)[N]C(=O)N1 + hydrogen atom ([H])        420.4

## O=c1cc(C(F)F)[nH]c(=O)[nH]1

bond  radicals formed                                      bond dissociation enthalpy (kJ/mol)
N-H   O=C1C=C(C(F)F)NC(=O)[N]1 + hydrogen atom ([H])       513.5
C-H   O=c1[c]c(C(F)F)[nH]c(=O)[nH]1 + hydrogen atom ([H])  502.6
C-F   O=c1cc([CH]F)[nH]c(=O)[nH]1 + fluorine atom ([F])    440.0
C-C   O=c1c[c][nH]c(=O)[nH]1 + F[CH]F                      438.9
N-H   O=C1C=C(C(F)F)[N]C(=O)N1 + hydrogen atom ([H])       421.8
C-H   O=c1cc([C](F)F)[nH]c(=O)[nH]1 + hydrogen atom ([H])  394.0

## O=c1cc(C2CC2)[nH]c(=O)[nH]1

bond  radicals formed                                       bond dissociation enthalpy (kJ/mol)
N-H   O=C1C=C(C2CC2)NC(=O)[N]1 + hydrogen atom ([H])        509.9
C-H   O=c1[c]c(C2CC2)[nH]c(=O)[nH]1 + hydrogen atom ([H])   498.4
C-C   O=c1c[c][nH]c(=O)[nH]1 + [CH]1CC1                     485.1
C-H   O=c1cc(C2[CH]C2)[nH]c(=O)[nH]1 + hydrogen atom ([H])  453.3
N-H   O=C1C=C(C2CC2)[N]C(=O)N1 + hydrogen atom ([H])        410.0
C-H   O=c1cc([C]2CC2)[nH]c(=O)[nH]1 + hydrogen atom ([H])   409.4

## O=c1cc(C2CO2)[nH]c(=O)[nH]1

bond  radicals formed                                       bond dissociation enthalpy (kJ/mol)
N-H   O=C1C=C(C2CO2)NC(=O)[N]1 + hydrogen atom ([H])        510.3
C-H   O=c1[c]c(C2CO2)[nH]c(=O)[nH]1 + hydrogen atom ([H])   501.4
C-C   O=c1c[c][nH]c(=O)[nH]1 + [CH]1CO1                     471.1
C-H   O=c1cc(C2[CH]O2)[nH]c(=O)[nH]1 + hydrogen atom ([H])  439.7
N-H   O=C1C=C(C2CO2)[N]C(=O)N1 + hydrogen atom ([H])        423.7
C-H   O=c1cc([C]2CO2)[nH]c(=O)[nH]1 + hydrogen atom ([H])   411.0